**Enthalpies of homolysis, computed (isolated molecules, 298.15 K, ±0.5 kcal/mol)**

CP(C)(=O)CC(F)(F)F:

bond	radicals formed	enthalpy of homolysis (kcal/mol)
C-P	[CH3] + C[P](=O)CC(F)(F)F	87.4
C-P	C[P](C)=O + [CH2]C(F)(F)F	85.5
C-C	[CH2]P(C)(C)=O + F[C](F)F	98.6
C-F	CP(C)(=O)C[C](F)F + [F]	125.7
C-H	[CH2]P(C)(=O)CC(F)(F)F + [H]	103.1
C-H	CP(C)(=O)[CH]C(F)(F)F + [H]	102.7

C=CC(C=O)OC(C)=N:

bond	radicals formed	enthalpy of homolysis (kcal/mol)
C-C	[CH]=C + CC(=N)O[CH]C=O	89.2
C-C	C=C[CH]OC(C)=N + [CH]=O	66.2
C-O	C=C[CH]C=O + CC(=N)[O]	59.5
C-O	C=CC([O])C=O + C[C]=N	98.6
C-C	C=CC(C=O)O[C]=N + [CH3]	96.5
C-H	[CH]=CC(C=O)OC(C)=N + [H]	112.3
C-H	C=[C]C(C=O)OC(C)=N + [H]	110.7
C-H	C=C[C](C=O)OC(C)=N + [H]	79.3
C-H	C=CC([C]=O)OC(C)=N + [H]	89.7
C-H	[CH2]C(=N)OC(C=C)C=O + [H]	96.4
N-H	C=CC(C=O)OC(C)=[N] + [H]	99.6

CC(C)CC(C)S:

bond	radicals formed	enthalpy of homolysis (kcal/mol)
C-C	[CH3] + C[CH]CC(C)S	87.7
C-C	C[CH]C + [CH2]C(C)S	86.6
C-C	[CH2]C(C)C + C[CH]S	83.2
C-C	CC(C)C[CH]S + [CH3]	83.2
C-S	C[CH]CC(C)C + [SH]	73.8
C-H	[CH2]C(C)CC(C)S + [H]	101.6
C-H	C[C](C)CC(C)S + [H]	96.4
C-H	CC(C)[CH]C(C)S + [H]	98.2
C-H	C[C](S)CC(C)C + [H]	92.4
C-H	[CH2]C(S)CC(C)C + [H]	100.6
S-H	CC(C)CC(C)[S] + [H]	87.5

C=CS(=O)(=O)CCC:

bond	radicals formed	enthalpy of homolysis (kcal/mol)
C-S	[CH]=C + CCC[S](=O)=O	79.4
C-S	C=C[S](=O)=O + [CH2]CC	72.3
C-C	[CH2]S(=O)(=O)C=C + [CH2]C	92.3
C-C	[CH2]CS(=O)(=O)C=C + [CH3]	89.3
C-H	[CH]=CS(=O)(=O)CCC + [H]	111.0
C-H	C=[C]S(=O)(=O)CCC + [H]	111.2
C-H	C=CS(=O)(=O)[CH]CC + [H]	99.8
C-H	C=CS(=O)(=O)C[CH]C + [H]	97.4
C-H	[CH2]CCS(=O)(=O)C=C + [H]	101.8